Computed electron affinities of radicals (isolated molecules, 298.15 K, ±2 kJ/mol)

{"radical": "[NH]Cc1cc(Br)on1", "anion": "[NH-]Cc1cc(Br)on1", "electron_affinity_kj_per_mol": 135}
{"radical": "[NH]C(=O)c1ccno1", "anion": "[NH-]C(=O)c1ccno1", "electron_affinity_kj_per_mol": 330}
{"radical": "[NH]C(=O)c1cc(F)on1", "anion": "[NH-]C(=O)c1cc(F)on1", "electron_affinity_kj_per_mol": 335}
{"radical": "N#Cc1cc([S])on1", "anion": "N#Cc1cc([S-])on1", "electron_affinity_kj_per_mol": 335}
{"radical": "N#Cc1cc([O])on1", "anion": "N#Cc1cc([O-])on1", "electron_affinity_kj_per_mol": 336}
{"radical": "[NH]C(=O)c1cc(Cl)on1", "anion": "[NH-]C(=O)c1cc(Cl)on1", "electron_affinity_kj_per_mol": 336}
{"radical": "[NH]C(=O)c1cc(-c2cccs2)no1", "anion": "[NH-]C(=O)c1cc(-c2cccs2)no1", "electron_affinity_kj_per_mol": 339}
{"radical": "[NH]C(=O)c1cc(OC(F)(F)F)on1", "anion": "[NH-]C(=O)c1cc(OC(F)(F)F)on1", "electron_affinity_kj_per_mol": 341}
{"radical": "[NH]C(=O)c1cc(Br)no1", "anion": "[NH-]C(=O)c1cc(Br)no1", "electron_affinity_kj_per_mol": 353}
{"radical": "[NH]C(=O)c1cc(C(F)(F)F)no1", "anion": "[NH-]C(=O)c1cc(C(F)(F)F)no1", "electron_affinity_kj_per_mol": 364}